Bonds broken and formed (calculated, gas phase, 298.15 K, bond dissociation enthalpies in kcal/mol, ±0.5 kcal/mol):

FCC[SiH3] + CCl -> CCF + [SiH3]CCl; broken C-C in FCC[SiH3] 89.4, C-Cl in CCl 83.6; formed C-C in CCF 92.8, C-Cl in [SiH3]CCl 80.0; ΔH 173.0 - 172.8 = 0.2 kcal/mol

NCCC(F)S + ClCl -> NCCC(F)(S)Cl + Cl; broken C-H in NCCC(F)S 95.9, Cl-Cl in ClCl 57.8; formed C-Cl in NCCC(F)(S)Cl 78.4, H-Cl in Cl 103.0; ΔH 153.7 - 181.4 = -27.7 kcal/mol

O=C(O)CC(F)Br + N -> NC(F)CC(=O)O + Br; broken C-Br in O=C(O)CC(F)Br 70.0, N-H in N 107.2; formed C-N in NC(F)CC(=O)O 96.7, Br-H in Br 87.2; ΔH 177.2 - 183.9 = -6.7 kcal/mol

O=C(O)CC(F)Cl + BrBr -> FC(Cl)CBr + O=C(O)Br; broken C-C in O=C(O)CC(F)Cl 91.8, Br-Br in BrBr 46.0; formed C-Br in FC(Cl)CBr 69.3, C-Br in O=C(O)Br 68.8; ΔH 137.8 - 138.1 = -0.3 kcal/mol